Bond dissociation enthalpy by substituent, calculated (gas phase, 298.15 K, machine-learned potential, ±0.5 kcal/mol)

| substituent | molecule | product | bond dissociation enthalpy (kcal/mol) |
| --- | --- | --- | --- |
| methoxy | C#CCCc1cccc(OC)c1 | C#CCCc1c[c]cc(OC)c1 + [H] | 112.4 |
| amino | C#CCCc1cccc(N)c1 | C#CCCc1c[c]cc(N)c1 + [H] | 112.5 |
| ethyl | C#CCCc1cccc(CC)c1 | C#CCCc1c[c]cc(CC)c1 + [H] | 112.4 |
| benzyl | C#CCCc1cccc(Cc2ccccc2)c1 | C#CCCc1c[c]cc(Cc2ccccc2)c1 + [H] | 112.4 |
| dimethylamino | C#CCCc1cccc(N(C)C)c1 | C#CCCc1c[c]cc(N(C)C)c1 + [H] | 112.2 |
| vinyl | C#CCCc1cccc(C=C)c1 | C#CCCc1c[c]cc(C=C)c1 + [H] | 112.6 |
| ethynyl | C#CCCc1cccc(C#C)c1 | C#CCCc1c[c]cc(C#C)c1 + [H] | 112.9 |
| methylthio | C#CCCc1cccc(SC)c1 | C#CCCc1c[c]cc(SC)c1 + [H] | 112.3 |
| hydroxy | C#CCCc1cccc(O)c1 | C#CCCc1c[c]cc(O)c1 + [H] | 112.7 |
| carboxy | C#CCCc1cccc(C(=O)O)c1 | C#CCCc1c[c]cc(C(=O)O)c1 + [H] | 112.9 |
| isopropyl | C#CCCc1cccc(C(C)C)c1 | C#CCCc1c[c]cc(C(C)C)c1 + [H] | 112.3 |
| H | C#CCCc1ccccc1 | C#CCCc1c[c]ccc1 + [H] | 112.6 |
| nitro | C#CCCc1cccc([N+](=O)[O-])c1 | C#CCCc1c[c]cc([N+](=O)[O-])c1 + [H] | 113.4 |
| hydroxymethyl | C#CCCc1cccc(CO)c1 | C#CCCc1c[c]cc(CO)c1 + [H] | 112.5 |
| acetyl | C#CCCc1cccc(C(C)=O)c1 | C#CCCc1c[c]cc(C(C)=O)c1 + [H] | 112.6 |
| cyano | C#CCCc1cccc(C#N)c1 | C#CCCc1c[c]cc(C#N)c1 + [H] | 113.3 |
| mercapto | C#CCCc1cccc(S)c1 | C#CCCc1c[c]cc(S)c1 + [H] | 112.5 |
| bromo | C#CCCc1cccc(Br)c1 | C#CCCc1c[c]cc(Br)c1 + [H] | 112.7 |
| methyl | C#CCCc1cccc(C)c1 | C#CCCc1c[c]cc(C)c1 + [H] | 112.4 |
| acetoxy | C#CCCc1cccc(OC(C)=O)c1 | C#CCCc1c[c]cc(OC(C)=O)c1 + [H] | 112.9 |

| substituent | molecule | product | bond dissociation enthalpy (kcal/mol) |
| --- | --- | --- | --- |
| methylsulfonyl | CS(=O)(=O)CNCC(=O)O | [CH2]S(C)(=O)=O + [NH]CC(=O)O | 87.5 |
| acetoxy | CC(=O)OCNCC(=O)O | [CH2]OC(C)=O + [NH]CC(=O)O | 87.2 |
| fluoro | O=C(O)CNCF | [NH]CC(=O)O + [CH2]F | 91.7 |
| methyl | CCNCC(=O)O | [CH2]C + [NH]CC(=O)O | 83.0 |
| hydroxy | O=C(O)CNCO | [NH]CC(=O)O + [CH2]O | 86.4 |
| isopropyl | CC(C)CNCC(=O)O | [CH2]C(C)C + [NH]CC(=O)O | 83.4 |
| mercapto | O=C(O)CNCS | [NH]CC(=O)O + [CH2]S | 78.4 |
| methylthio | CSCNCC(=O)O | [CH2]SC + [NH]CC(=O)O | 77.8 |
| hydroxymethyl | O=C(O)CNCCO | [NH]CC(=O)O + [CH2]CO | 85.6 |
| ethynyl | C#CCNCC(=O)O | C#C[CH2] + [NH]CC(=O)O | 70.7 |
| benzyl | O=C(O)CNCCc1ccccc1 | [NH]CC(=O)O + [CH2]Cc1ccccc1 | 83.9 |
| nitro | O=C(O)CNC[N+](=O)[O-] | [NH]CC(=O)O + [CH2][N+](=O)[O-] | 86.9 |
| cyano | N#CCNCC(=O)O | [CH2]C#N + [NH]CC(=O)O | 74.4 |
| phenyl | O=C(O)CNCc1ccccc1 | [NH]CC(=O)O + [CH2]c1ccccc1 | 71.4 |
| cyclopropyl | O=C(O)CNCC1CC1 | [NH]CC(=O)O + [CH2]C1CC1 | 81.0 |
| carboxy | O=C(O)CNCC(=O)O | [CH2]C(=O)O + [NH]CC(=O)O | 77.8 |
| dimethylamino | CN(C)CNCC(=O)O | [CH2]N(C)C + [NH]CC(=O)O | 78.7 |
| carbamoyl | NC(=O)CNCC(=O)O | [CH2]C(N)=O + [NH]CC(=O)O | 81.5 |
| bromo | O=C(O)CNCBr | [NH]CC(=O)O + [CH2]Br | 87.8 |
| ethyl | CCCNCC(=O)O | [CH2]CC + [NH]CC(=O)O | 83.2 |

| substituent | molecule | product | bond dissociation enthalpy (kcal/mol) |
| --- | --- | --- | --- |
| mercapto | Sc1coc(S)n1 | Sc1[c]oc(S)n1 + [H] | 121.0 |
| aminomethyl | NCc1nc(S)co1 | NCc1nc(S)[c]o1 + [H] | 121.9 |
| hydroxymethyl | OCc1nc(S)co1 | OCc1nc(S)[c]o1 + [H] | 122.6 |
| cyclopropyl | Sc1coc(C2CC2)n1 | Sc1[c]oc(C2CC2)n1 + [H] | 122.3 |
| acetoxy | CC(=O)Oc1nc(S)co1 | CC(=O)Oc1nc(S)[c]o1 + [H] | 122.6 |
| acetamido | CC(=O)Nc1nc(S)co1 | CC(=O)Nc1nc(S)[c]o1 + [H] | 120.5 |
| isopropyl | CC(C)c1nc(S)co1 | CC(C)c1nc(S)[c]o1 + [H] | 121.9 |
| carbamoyl | NC(=O)c1nc(S)co1 | NC(=O)c1nc(S)[c]o1 + [H] | 122.6 |
| benzyl | Sc1coc(Cc2ccccc2)n1 | Sc1[c]oc(Cc2ccccc2)n1 + [H] | 122.0 |
| dimethylamino | CN(C)c1nc(S)co1 | CN(C)c1nc(S)[c]o1 + [H] | 115.1 |
| ethyl | CCc1nc(S)co1 | CCc1nc(S)[c]o1 + [H] | 122.0 |
| methylthio | CSc1nc(S)co1 | CSc1nc(S)[c]o1 + [H] | 121.3 |
| carboxy | O=C(O)c1nc(S)co1 | O=C(O)c1nc(S)[c]o1 + [H] | 123.6 |